Conformers of FC(F)(F)c1ccc([C@H]2C=C[C@H](CCl)C=C2)cc1 (computed, gas phase, atoms numbered as in the SMILES, hydrogens last, from a machine-learned potential, ±0.1 kcal/mol)

| conformer | shape | energy above the lowest (kcal/mol) |
| --- | --- | --- |
| 1 | F1-C2-C5-C6 97°; C7-C8-C9-C10 117°; C11-C12-C13-Cl14 171° | 0.00 |
| 2 | F1-C2-C5-C6 151°; C7-C8-C9-C10 118°; C11-C12-C13-Cl14 -63° | 0.48 |